Geometry of O=C=C/C=C/[N+](=O)[O-], C4H3NO3, calculated (isolated molecules, Å, at the energy minimum):

11
C4H3NO3
H -0.732 0.574 0.901
O 0.091 2.638 0.133
C 0.620 0.542 -0.668
C -0.362 -1.485 0.280
C -1.174 -2.033 1.174
N 0.739 1.982 -0.672
C -0.187 -0.057 0.212
O 1.503 2.452 -1.508
H 0.152 -2.165 -0.383
H 1.231 0.069 -1.417
O -1.880 -2.516 1.948

Rotational constants (GHz): 8.963, 0.792, 0.728